## Calculated geometry (isolated molecules, Å, at the energy minimum)

16
C6H7ClO2
C 3.581 -1.061 1.416
C 0.630 0.247 0.044
H 1.101 0.248 -0.935
H -3.154 0.196 -1.310
C -2.626 1.141 -1.403
C 0.992 -1.012 0.816
H -2.989 1.830 -0.646
H 4.614 -1.074 1.659
H 0.384 -1.077 1.714
O -1.215 0.934 -1.247
C 2.407 -1.058 1.146
H 0.996 1.112 0.600
Cl 0.545 -2.452 -0.164
C -0.866 0.388 -0.078
O -1.648 0.079 0.784
H -2.750 1.557 -2.395
SMILES: C#C[C@H](Cl)CC(=O)OC

27
C11H12BrNOS
H -0.853 -0.859 -2.432
H 1.353 1.079 -1.569
H 4.432 -1.475 1.305
C -2.516 0.982 1.655
H 0.982 -0.671 0.172
C -2.611 -0.294 1.100
C 3.395 -1.565 0.990
C 1.002 0.088 -1.865
Br 1.104 -2.716 -1.239
H -0.758 0.855 -2.802
C -0.518 0.104 -2.048
C -1.974 -0.568 -0.103
H -0.594 2.464 -0.702
H -1.719 2.964 1.436
S 3.271 -0.666 -0.558
C -3.170 1.271 2.898
H 3.134 -2.609 0.840
C 1.469 -0.863 -0.784
H 1.489 -0.167 -2.808
H 2.742 -1.085 1.717
C -1.159 1.690 -0.200
O 3.448 0.766 -0.218
C -1.244 0.416 -0.768
C -1.787 1.978 1.001
H -3.178 -1.059 1.610
N -3.696 1.501 3.904
H -2.043 -1.559 -0.531
SMILES: C[S@](=O)[C@H](Br)CCc1ccc(C#N)cc1

21
C6H12ClNO
H -2.384 0.330 1.471
C -1.404 0.355 1.981
H 0.768 -2.511 0.373
Cl 0.682 3.060 -1.107
C 0.938 -1.436 0.344
H 1.069 0.896 -1.904
H 1.083 -1.097 1.367
H 0.616 0.981 1.797
O -1.251 -0.195 3.044
H 1.867 1.187 -0.347
H 0.316 -1.168 -2.281
N -0.232 -0.802 -0.241
C -0.505 -1.324 -1.567
H -0.571 2.182 1.289
H 1.861 -1.259 -0.225
H -1.149 0.974 -0.702
H -1.403 -0.856 -1.967
C 0.942 1.304 -0.906
C -0.325 1.118 1.266
C -0.239 0.657 -0.186
H -0.680 -2.396 -1.496
SMILES: CN(C)[C@H](CCl)CC=O

32
C13H17OP
H -1.247 -2.248 -1.878
H 4.851 0.550 1.399
H 0.354 -0.255 -3.013
C 3.789 0.751 1.433
H 0.207 0.508 -1.411
C -0.218 0.452 -2.414
C -0.051 -1.520 0.393
C 1.061 1.250 1.524
P -1.984 -0.032 -2.395
H 4.020 2.874 1.205
C -1.330 -1.334 0.065
H -0.273 -0.937 2.427
C 3.323 2.056 1.324
C 0.531 -1.202 1.739
C 1.954 2.304 1.374
H -2.033 -0.974 0.808
C -3.279 -2.117 -1.300
C 1.519 -0.064 1.635
H 1.584 3.317 1.296
O -4.054 -2.006 -0.379
H -3.616 0.874 -0.839
H 0.647 -1.883 -0.357
H 3.259 -1.315 1.678
C -2.628 1.182 -1.180
H -3.591 -2.598 -2.243
H -1.969 1.293 -0.319
C -1.879 -1.570 -1.297
H -0.143 1.431 -2.888
H 1.037 -2.080 2.146
C 2.890 -0.300 1.588
H -0.004 1.445 1.557
H -2.727 2.146 -1.679
SMILES: CP(C)[C@H](C=O)/C=C/Cc1ccccc1

32
C13H17OP
H 2.099 -2.336 0.628
H -0.226 0.732 -1.961
H 1.909 0.655 -0.590
C 0.142 4.699 1.242
C -0.938 -0.870 -0.846
C 1.629 -2.759 -0.259
C 1.646 3.069 0.300
H -0.056 5.705 1.583
H -1.834 3.984 1.683
C 0.655 2.092 0.357
C -0.967 -1.762 0.345
P -0.039 -3.398 0.152
H -0.102 -4.820 -1.789
H -1.669 -1.102 -1.610
H -2.452 -2.576 1.763
H -1.673 -4.063 -1.519
C -0.856 3.731 1.299
H -0.361 -3.134 -2.277
C 1.394 4.366 0.739
H -1.385 1.693 0.886
H -0.503 -1.310 1.226
H 1.015 0.026 0.774
C -0.598 -3.886 -1.525
C -2.359 -2.181 0.736
O -3.314 -2.155 -0.003
H 2.236 -3.600 -0.592
C -0.114 0.166 -1.043
H 2.622 2.814 -0.092
H 1.593 -2.008 -1.049
C 0.933 0.677 -0.098
C -0.601 2.439 0.856
H 2.174 5.112 0.685
SMILES: CP(C)[C@H](C=O)/C=C\Cc1ccccc1

39
C13H23NOS
H 1.726 2.106 1.038
C 0.857 2.720 0.794
H 1.587 0.030 -1.569
H 1.178 0.267 2.060
C 0.151 -0.001 2.301
H -0.801 -1.194 -2.255
H 0.669 3.369 1.652
O 1.367 2.779 -1.581
H -0.646 2.747 -2.020
C -0.370 1.849 0.519
H 0.731 -2.067 2.082
H -1.835 -3.366 1.189
H 2.115 4.121 -0.281
H -0.991 1.801 2.540
C -0.439 -3.172 -2.174
C 0.192 2.049 -1.879
C 0.948 -0.034 -0.687
H -1.504 -1.114 0.234
H -1.788 0.601 1.561
C -0.144 1.049 -0.776
H -1.098 0.586 -1.056
C -1.087 -3.191 0.416
H 0.408 -3.820 -1.946
H 0.379 4.294 -0.598
H -0.935 -1.822 2.540
C -0.814 1.060 1.757
C 0.424 -1.468 -0.642
H 0.103 0.016 3.391
H -0.736 -3.339 -3.207
H -0.240 -3.852 0.623
C 1.187 3.571 -0.421
N -0.034 -1.805 -1.995
C -0.627 -1.731 0.449
H 0.381 1.536 -2.820
H 1.600 0.146 0.163
H -1.193 2.541 0.300
C -0.148 -1.447 1.878
S -1.848 -3.688 -1.141
H 1.276 -2.130 -0.442
SMILES: C1C[C@H]2CCOC[C@H]2C[C@@H]2NCSC[C@H]2C1